Tautomers, computed (isolated molecules, 298.15 K, ±0.03 eV)

tautomer A: tautomer B, ΔH (A to B) (eV), ΔG (A to B) (eV), B at equilibrium (%)
- C=C(O)NC1NC1c1ccc(Cl)cc1: CC(=O)NC1NC1c1ccc(Cl)cc1, -1.046, -1.067, >99
- CC(O)=NC1NC1c1ccc(Cl)cc1: CC(=O)NC1NC1c1ccc(Cl)cc1, -0.425, -0.452, >99